## Computed reaction thermochemistry (isolated molecules, 298.15 K, ±0.03 eV)

reaction: type; heat of reaction (eV); Gibbs energy of reaction (eV)
- COc1ccc(C2=CC2)cc1 + ClCl (chlorine) ⇌ COc1ccc(C2=CC2)cc1Cl + Cl (hydrogen chloride): chlorination of the aromatic ring; -1.191; -1.168